Bonds broken and formed, calculated (isolated molecules, 298.15 K, bond dissociation enthalpies in kJ/mol, from a machine-learned potential, ±2 kJ/mol)

C#CC1CCCC1OC + O (water) → C#CO (hydroxyacetylene) + COC1CCCC1 (methoxycyclopentane)
Broken: C-C in C#CC1CCCC1OC 516.3, O-H in O (water) 496.4
Formed: C-O in C#CO (hydroxyacetylene) 512.3, C-H in COC1CCCC1 (methoxycyclopentane) 405.9
ΔH = 1012.7 - 918.2 = 94.5 kJ/mol

CC=CC1CO1 + BrBr (bromine) → BrC=CC1CO1 + CBr (bromomethane)
Broken: C-C in CC=CC1CO1 427.6, Br-Br in BrBr (bromine) 192.5
Formed: C-Br in BrC=CC1CO1 338.8, C-Br in CBr (bromomethane) 293.5
ΔH = 620.1 - 632.3 = -12.2 kJ/mol